Calculated positions (Å), relaxed positions (Å), forces (eV/Å, ±0.009) and work on the way back, half of force times distance (eV), distorted molecules. Atoms in the order of the SMILES, hydrogens last

**CC(C)[C@H](O)/C=C/[S@](C)=O**

atom x y z x0 y0 z0 Fx Fy Fz work
C1 -1.660 2.511 -0.899 -1.680 2.535 -0.928 4.863 -0.559 -3.173 -0.009
C2 -0.639 1.381 -0.781 -0.656 1.412 -0.832 0.150 -0.200 -2.795 0.067
C3 0.539 1.769 0.108 0.517 1.815 0.054 0.111 1.239 -5.889 0.186
C4 -1.398 -0.019 -0.297 -1.322 0.122 -0.342 1.077 7.934 -0.023 0.601
O5 -1.791 0.340 0.992 -1.783 0.344 0.982 0.372 -0.090 -0.305 0.003
C6 -0.406 -0.894 -0.506 -0.391 -1.049 -0.442 4.404 -8.140 2.959 0.759
C7 0.039 -1.752 0.499 0.075 -1.732 0.599 0.457 2.212 3.746 0.218
S8 1.245 -3.057 0.325 1.145 -3.119 0.318 -3.049 -0.903 2.901 0.170
C9 2.685 -2.485 1.128 2.565 -2.419 1.172 -4.254 4.720 2.968 0.476
O10 1.439 -2.983 -1.067 1.475 -3.137 -1.124 1.737 -0.518 -5.298 0.222
H11 -1.963 2.787 -0.039 -2.076 2.773 0.058 -2.185 1.716 6.376 0.421
H12 -2.477 2.295 -1.439 -2.515 2.256 -1.572 -2.723 -1.072 -2.248 0.222
H13 -1.198 3.412 -1.303 -1.222 3.434 -1.338 0.170 -0.132 -0.361 0.003
H14 -0.200 1.288 -1.863 -0.280 1.195 -1.836 -0.898 -0.541 1.766 0.085
H15 0.194 1.950 0.973 0.176 1.997 1.073 -2.356 1.221 6.630 0.381
H16 0.979 2.720 -0.239 0.972 2.730 -0.321 -0.312 -0.268 -0.174 0.007
H17 1.325 1.125 0.172 1.283 1.041 0.082 1.848 -2.172 -0.050 0.055
H18 -2.157 -0.142 -0.962 -2.177 -0.073 -1.002 -2.650 -0.270 -1.713 0.051
H19 -2.333 -0.387 1.192 -2.369 -0.377 1.219 -1.321 -1.229 1.437 0.037
H20 -0.066 -1.281 -1.436 -0.067 -1.347 -1.434 -0.013 0.487 -1.164 -0.017
H21 -0.112 -1.545 1.690 -0.188 -1.520 1.627 -0.261 -0.303 -3.015 0.101
H22 2.389 -2.213 2.229 2.302 -2.225 2.210 0.612 -0.818 -1.830 -0.004
H23 2.803 -1.528 0.664 2.850 -1.501 0.661 0.936 0.581 -0.358 0.030
H24 3.455 -3.100 1.086 3.365 -3.154 1.118 3.283 -2.893 -0.385 -0.076

Sum of the work: 3.989 eV. Energy above the relaxed shape: 3.929 eV

**CC(=O)/C=C\[C@H](O)Oc1ccccc1**

atom x y z x0 y0 z0 Fx Fy Fz work
C1 -0.236 2.928 3.120 -0.236 2.922 3.108 0.888 -1.242 -2.541 0.019
C2 0.225 1.564 2.594 0.201 1.575 2.605 -0.774 -0.702 0.289 0.007
O3 1.326 1.397 2.098 1.294 1.421 2.086 -0.436 0.342 0.259 0.010
C4 -0.803 0.444 2.795 -0.769 0.471 2.807 2.093 -0.973 -2.365 0.008
C5 -0.880 -0.743 2.088 -0.854 -0.665 2.101 2.121 3.268 0.372 0.157
C6 -0.036 -1.139 0.870 -0.005 -1.086 0.922 1.563 1.928 2.625 0.144
O7 1.400 -1.077 1.205 1.352 -1.113 1.181 -2.963 -6.241 -2.978 0.219
O8 -0.394 -0.199 -0.058 -0.362 -0.190 -0.121 0.909 -0.253 -3.084 0.111
C9 -0.012 -0.566 -1.436 -0.063 -0.565 -1.405 -3.854 4.082 3.843 0.160
C10 -0.651 0.185 -2.354 -0.696 0.171 -2.404 0.349 -0.832 -4.041 0.099
C11 -0.474 -0.125 -3.747 -0.464 -0.132 -3.737 -1.223 2.482 0.136 -0.014
C12 0.406 -1.080 -4.149 0.395 -1.172 -4.083 1.959 -3.070 2.188 0.203
C13 1.073 -1.903 -3.116 1.023 -1.896 -3.081 -1.892 2.026 -0.288 0.049
C14 0.735 -1.562 -1.766 0.807 -1.599 -1.736 5.589 -5.650 -1.258 0.287
H15 -0.354 2.882 4.144 -0.394 2.875 4.186 -0.430 -0.030 2.144 0.054
H16 -1.163 3.160 2.615 -1.188 3.195 2.653 -0.253 0.297 0.065 0.010
H17 0.557 3.592 2.852 0.519 3.665 2.876 0.182 0.711 -0.046 0.022
H18 -1.489 0.686 3.546 -1.505 0.642 3.583 -1.113 -0.074 0.970 0.028
H19 -1.632 -1.363 2.375 -1.645 -1.356 2.367 -2.034 -1.891 0.629 0.004
H20 -0.319 -2.104 0.521 -0.280 -2.097 0.621 0.436 -1.036 -0.013 0.004
H21 1.575 -0.277 1.538 1.585 -0.230 1.518 0.729 5.034 1.990 0.102
H22 -1.325 0.935 -2.164 -1.367 0.967 -2.117 -1.320 1.600 0.991 0.077
H23 -1.018 0.525 -4.542 -0.961 0.442 -4.507 0.944 -1.266 1.601 0.107
H24 0.582 -1.356 -5.157 0.576 -1.408 -5.122 0.014 0.131 -0.843 -0.018
H25 1.771 -2.743 -3.310 1.702 -2.697 -3.336 -0.660 0.863 -0.035 0.043
H26 1.325 -2.115 -0.993 1.338 -2.140 -0.968 -0.826 0.494 -0.611 -0.019

Sum of the work: 1.872 eV. Energy above the relaxed shape: 1.877 eV